## Geometry (computed, isolated molecules, Å, at the energy minimum)

29
C12H13NO3
O 0.92 3.56 1.11
H 0.39 5.33 3.81
N 0.85 0.34 -1.47
H -0.16 -3.06 1.49
C 1.49 3.63 -0.14
H 1.95 4.58 -0.38
O 1.55 5.69 1.55
H 1.92 2.66 -1.93
C -0.89 -3.36 -0.49
C -2.08 -5.31 -1.09
H 0.36 1.21 0.35
C 0.32 4.44 3.20
C 1.00 4.68 1.89
C -0.22 -2.63 0.50
C 1.46 2.57 -0.96
H -0.39 -1.24 -3.09
H -1.45 -3.40 -2.58
O -1.42 -4.55 -0.10
C 0.35 -1.41 0.20
C -0.36 -1.63 -2.08
H -1.39 -5.58 -1.90
C 0.28 -0.89 -1.10
H 0.80 3.60 3.71
H -0.72 4.17 3.03
H 0.89 -0.87 0.97
C -0.95 -2.86 -1.79
H -2.93 -4.77 -1.50
C 0.84 1.31 -0.63
H -2.42 -6.21 -0.59
SMILES: COc1ccc(/N=C/C=C\OC(C)=O)cc1